Tautomeric equilibria (computed, gas phase, 298.15 K, from a machine-learned potential, ±0.02 eV):

tautomer A: tautomer B | ΔH (A to B) (eV) | ΔG (A to B) (eV)
C=Cc1cc(SC)cc(C(=C)O)c1: C=Cc1cc(SC)cc(C(C)=O)c1 | -0.547 | -0.562
C=C(O)NC1CCC=C1CC#N: CC(=O)NC1CCC=C1CC#N | -1.115 | -1.114
CC(O)=NC1CCC=C1CC#N: CC(=O)NC1CCC=C1CC#N | -0.564 | -0.559
OCN1CCC(Br)C=C1O: O=C1CC(Br)CCN1CO | -0.881 | -0.876
[O-][N+](O)=COC(O)=CC1CC1: O=C(CC1CC1)OC[N+](=O)[O-] | -1.776 | -1.764
O=C(CC1CC1)OC=[N+]([O-])O: O=C(CC1CC1)OC[N+](=O)[O-] | -0.731 | -0.702
O=[N+]([O-])COC(O)=CC1CC1: O=C(CC1CC1)OC[N+](=O)[O-] | -1.066 | -1.074
CC(O)=C1CC(=O)N(Br)C1: CC(=O)C1CC(=O)N(Br)C1 | -0.401 | -0.385
C=C(O)C1CC(=O)N(Br)C1: CC(=O)C1CC(=O)N(Br)C1 | -0.448 | -0.480
CC(O)=C1C=C(O)N(Br)C1: CC(=O)C1CC(=O)N(Br)C1 | -1.153 | -1.160
CC(=O)C1C=C(O)N(Br)C1: CC(=O)C1CC(=O)N(Br)C1 | -0.925 | -0.938
CNC=C(O)N(C)C1CNCS1: CNCC(=O)N(C)C1CNCS1 | -0.876 | -0.895
CC=C1C=CC(CC)=CN1: CCc1ccc(CC)nc1 | -0.940 | -0.930
C=CCC(N=C(C)C)C(=O)O: C=CCC(NC(=C)C)C(=O)O | 0.194 | 0.212
C=CCC(NC(=C)C)=C(O)O: C=CCC(NC(=C)C)C(=O)O | -0.886 | -0.871
C=CCC(N=C(C)C)=C(O)O: C=CCC(NC(=C)C)C(=O)O | -0.722 | -0.730
NNC1OCC1=C(O)O: NNC1OCC1C(=O)O | -1.001 | -1.015
CC(=O)Oc1cc(S)[nH]n1: CC(=O)Oc1cc(S)n[nH]1 | 0.025 | 0.028
C=C(O)OC1=NN=C(S)C1: CC(=O)Oc1cc(S)n[nH]1 | -1.504 | -1.549
CC(=O)OC1=NN=C(S)C1: CC(=O)Oc1cc(S)n[nH]1 | -0.630 | -0.635
C=C(O)Oc1cc(=S)[nH][nH]1: CC(=O)Oc1cc(S)n[nH]1 | -1.595 | -1.634
O=[N+]([O-])c1cccc(C(O)=NCBr)c1: O=C(NCBr)c1cccc([N+](=O)[O-])c1 | -0.483 | -0.493
C=C(O)C=CC(=C)CCl: C=C(C=CC(C)=O)CCl | -0.414 | -0.445